Geometry and vibrations of CCC/N=C\[SiH3], C4H11NSi (calculated, isolated molecules, Å, at the energy minimum):

Harmonic vibrations (cm^-1): 45, 109, 130, 189, 216, 285, 337, 446, 503, 602, 644, 758, 786, 858, 916, 927, 934, 958, 961, 968, 1085, 1124, 1168, 1269, 1303, 1366, 1379, 1388, 1418, 1486, 1494, 1507, 1515, 1644, 2252, 2256, 2264, 2963, 3037, 3046, 3058, 3072, 3090, 3113, 3124
Zero-point energy: 371 kJ/mol
Entropy at 298.15 K (vibrations below 60 cm^-1 counted as 60): 373.5 J/(mol K)
Rotational constants (GHz): 4.761, 1.523, 1.376

17
CCC/N=C\[SiH3]
H -2.3599 -2.1806 1.9820
C 1.5724 1.1846 0.4853
H -1.3557 -2.8117 -0.1088
C 1.1688 1.0442 -0.9746
Si -1.3418 -1.8156 0.9798
H -2.6829 0.3772 0.7679
H 2.4120 1.8686 0.5966
H 0.7450 1.5681 1.0807
H -0.2105 -0.0248 -2.2310
C 0.0047 0.0807 -1.1666
H 1.8674 0.2205 0.9020
C -1.7931 -0.0883 0.3397
H 0.2812 -0.9119 -0.7828
H -0.0100 -1.8216 1.6154
H 0.8814 2.0147 -1.3800
N -1.1926 0.6127 -0.5425
H 2.0137 0.6830 -1.5632